Reaction energies (computed, isolated molecules, 298.15 K, machine-learned potential, ±3 kJ/mol)

reaction	heat of reaction (kJ/mol)	ΔG (kJ/mol)	log10 K
COC(CN)CSC + ClCl (chlorine) ⇌ COC(CSC)C(N)Cl + Cl (hydrogen chloride)	-145.0	-141.7	24.8
COC(CN)CSC + OO (hydrogen peroxide) ⇌ COC(CN)CS(C)=O + O (water)	-221.3	-211.7	37.1
COCC(CN)C1CC1 + C (methane) ⇌ CN (methylamine) + COCC(C)C1CC1	18.6	9.4	-1.6
COCC(CN)C1CC1 + [H][H] (hydrogen) ⇌ CCCC(CN)COC	-148.3	-116.8	20.5